**Geometry and vibrations (calculated, gas phase, Å, at the energy minimum)**

C=C[C@H]1S[C@H](OC)N[C@H]2[C@@H](SC)CCS[C@]12O, C11H19NO2S3:

36
C11H19NO2S3
H -2.642 3.765 -0.134
S 1.775 -2.005 1.428
C -0.215 0.725 0.792
C -0.865 3.164 0.825
H -0.712 0.850 -4.645
H 1.674 0.885 1.018
O 0.093 0.461 -2.837
H -1.894 -2.242 0.755
H 1.651 -0.998 -1.309
C 1.095 0.845 -1.923
O 0.908 0.951 1.608
H -0.227 2.303 -3.736
C 0.043 1.277 -3.992
N 1.250 -0.156 -0.917
C -1.220 -1.185 2.494
H -1.452 1.744 -0.656
C -1.000 -2.193 1.383
H -2.056 -1.474 3.129
H 1.108 -4.301 1.845
H -0.145 3.355 1.611
H -0.329 -1.091 3.114
H 1.962 -4.131 0.292
S 0.787 2.462 -1.142
H -0.836 -0.545 -0.806
H 2.858 -4.062 1.818
H 0.270 -2.555 -0.304
C -1.921 3.956 0.650
C -0.582 1.976 -0.040
H 2.047 0.970 -2.449
C 0.041 -0.461 -0.155
S -1.661 0.438 1.844
C 0.202 -1.832 0.515
C 1.923 -3.799 1.329
H -2.092 4.810 1.289
H 1.007 1.279 -4.508
H -0.845 -3.185 1.811

Frequencies (harmonic, cm-1): 48, 56, 63, 70, 85, 98, 116, 153, 178, 196, 201, 217, 224, 233, 256, 276, 286, 302, 322, 361, 387, 408, 416, 438, 466, 480, 495, 566, 608, 633, 640, 695, 704, 741, 759, 768, 817, 854, 891, 920, 940, 945, 960, 973, 975, 987, 1002, 1020, 1027, 1056, 1094, 1114, 1119, 1147, 1165, 1178, 1182, 1186, 1220, 1230, 1235, 1267, 1293, 1306, 1312, 1328, 1332, 1340, 1350, 1358, 1372, 1387, 1399, 1460, 1470, 1473, 1474, 1484, 1491, 1492, 1497, 1522, 1688, 3008, 3009, 3017, 3025, 3032, 3038, 3064, 3071, 3077, 3082, 3121, 3122, 3142, 3145, 3149, 3181, 3240, 3529, 3699
Zero-point energy: 778 kJ/mol
Entropy at 298.15 K (vibrations below 60 cm^-1 counted as 60): 583.2 J/(mol K)
Rotational constants (GHz): 0.492, 0.306, 0.228

O=C(O)C[C@H](F)CF, C4H6F2O2:

14
C4H6F2O2
H -0.943 -0.553 -1.621
C 0.561 0.215 0.700
O 0.394 2.563 0.701
H -0.205 3.292 0.495
H 1.525 0.306 0.204
O -1.387 1.425 -0.039
F 0.592 -2.120 0.828
H 0.752 0.190 1.772
F 1.004 -1.035 -1.798
C -0.132 -1.066 0.286
C -0.227 -1.258 -1.204
H -0.527 -2.281 -1.425
C -0.266 1.431 0.402
H -1.140 -1.110 0.699

Frequencies (harmonic, cm-1): 48, 61, 147, 181, 247, 342, 365, 478, 519, 638, 647, 684, 856, 912, 965, 974, 1080, 1119, 1157, 1191, 1221, 1290, 1302, 1370, 1407, 1426, 1447, 1470, 1505, 1810, 3077, 3080, 3088, 3131, 3145, 3767
Zero-point energy: 276 kJ/mol
Entropy at 298.15 K (vibrations below 60 cm^-1 counted as 60): 378.1 J/(mol K)
Rotational constants (GHz): 3.175, 1.255, 1.131

COC(=O)[C@H]1C[C@H]1/C=C\c1ccccc1, C13H14O2:

29
C13H14O2
H 2.956 0.260 2.235
C -1.063 4.142 1.200
H -1.074 4.915 0.441
C -0.616 -3.388 -2.663
C 1.318 1.386 1.259
H 1.425 0.434 3.230
O 0.026 3.279 0.855
C 1.067 -0.121 1.132
H -1.398 -3.770 -0.703
C -0.624 -1.775 -0.850
C 0.192 2.240 1.691
C 0.266 -1.182 -3.026
H 0.712 -0.445 -3.679
C -0.971 -1.452 0.542
H -1.891 -1.893 0.908
C -0.014 -2.457 -3.503
C -0.925 -3.046 -1.353
H -0.904 4.573 2.185
H 0.153 0.162 -1.360
H 1.970 1.824 0.519
C -0.038 -0.842 -1.712
O -0.509 2.045 2.653
C 1.890 0.419 2.255
H -1.997 3.588 1.202
H 1.610 -0.569 0.312
C -0.263 -0.700 1.399
H 0.222 -2.720 -4.525
H -0.849 -4.378 -3.029
H -0.673 -0.526 2.385

Frequencies (harmonic, cm-1): 14, 40, 47, 86, 102, 149, 167, 191, 230, 234, 313, 344, 356, 413, 420, 450, 506, 572, 625, 665, 686, 711, 727, 777, 794, 822, 836, 854, 863, 891, 933, 947, 988, 990, 994, 1006, 1017, 1050, 1056, 1082, 1098, 1108, 1134, 1159, 1173, 1186, 1200, 1208, 1218, 1227, 1239, 1275, 1328, 1355, 1359, 1427, 1456, 1479, 1483, 1496, 1496, 1508, 1533, 1623, 1651, 1690, 1785, 3066, 3148, 3149, 3154, 3174, 3177, 3180, 3181, 3189, 3191, 3198, 3205, 3208, 3248
Zero-point energy: 630 kJ/mol
Entropy at 298.15 K (vibrations below 60 cm^-1 counted as 60): 493.5 J/(mol K)
Rotational constants (GHz): 1.194, 0.295, 0.274

COC(=O)[C@H]1C[C@@H]1/C=C/c1ccccc1, C13H14O2:

29
C13H14O2
C 3.527 0.244 -0.568
C 1.129 1.058 -0.341
H -4.455 -0.169 2.823
H -5.364 -1.635 -1.095
C -4.682 -1.160 -0.404
C 1.997 2.045 0.369
C -2.522 -0.138 0.028
O 4.196 -0.834 -0.128
C -3.428 -0.751 -0.842
C 5.274 -1.243 -0.977
H 5.714 -2.107 -0.493
H -0.214 0.657 1.329
H -2.248 0.560 2.047
H 6.002 -0.442 -1.075
C -5.057 -0.957 0.918
C 2.417 0.601 0.338
H 1.650 2.430 1.316
H -1.104 0.246 -1.566
O 3.804 0.831 -1.586
C -0.154 0.645 0.245
H 4.899 -1.504 -1.963
C -4.168 -0.340 1.795
H 2.323 0.011 1.235
C -2.916 0.067 1.356
H -6.032 -1.269 1.263
C -1.210 0.269 -0.486
H 1.183 1.077 -1.421
H -3.140 -0.910 -1.874
H 2.577 2.720 -0.243

Frequencies (harmonic, cm-1): 19, 33, 57, 62, 117, 122, 157, 183, 202, 249, 275, 329, 339, 382, 408, 432, 493, 521, 604, 628, 693, 703, 759, 763, 832, 839, 854, 864, 886, 901, 929, 967, 981, 984, 986, 1004, 1017, 1049, 1060, 1078, 1100, 1116, 1132, 1172, 1185, 1186, 1201, 1207, 1222, 1237, 1244, 1284, 1324, 1336, 1358, 1384, 1440, 1479, 1484, 1496, 1498, 1509, 1533, 1626, 1650, 1706, 1782, 3067, 3139, 3145, 3149, 3150, 3173, 3177, 3180, 3180, 3190, 3198, 3207, 3209, 3250
Zero-point energy: 628 kJ/mol
Entropy at 298.15 K (vibrations below 60 cm^-1 counted as 60): 503.0 J/(mol K)
Rotational constants (GHz): 1.716, 0.192, 0.187

CC(=O)N[C@H]1C[C@@H]1CCO, C7H13NO2:

23
C7H13NO2
H 1.046 0.937 -3.658
C -0.330 -1.121 0.584
H -1.035 -2.353 -1.128
O -0.081 1.478 2.104
C -0.641 -0.897 2.038
O 1.186 1.505 -0.429
H -1.696 -0.635 2.149
H -0.008 0.276 3.722
H -2.345 -1.907 0.062
H -1.667 0.499 -0.086
C -0.972 -0.246 -0.450
N -0.198 0.142 -1.587
H 1.638 2.415 -2.867
H -0.491 -0.157 -2.499
H -0.478 -1.825 2.594
H 0.343 1.524 1.234
C 1.548 1.335 -2.779
C -1.368 -1.689 -0.344
H 0.694 -1.396 0.360
C 0.833 1.016 -1.493
H 1.265 -0.032 2.542
H 2.553 0.920 -2.725
C 0.203 0.211 2.654

Frequencies (harmonic, cm-1): 52, 67, 88, 109, 134, 176, 233, 303, 340, 359, 410, 455, 468, 529, 627, 664, 680, 785, 836, 862, 913, 932, 973, 1009, 1020, 1059, 1062, 1067, 1103, 1115, 1120, 1164, 1206, 1241, 1255, 1277, 1297, 1342, 1381, 1408, 1411, 1446, 1466, 1479, 1482, 1494, 1505, 1513, 1549, 1733, 2999, 3024, 3059, 3071, 3084, 3141, 3143, 3154, 3157, 3165, 3236, 3647, 3665
Zero-point energy: 525 kJ/mol
Entropy at 298.15 K (vibrations below 60 cm^-1 counted as 60): 432.0 J/(mol K)
Rotational constants (GHz): 1.934, 0.972, 0.702

C#C[C@H]1C=CCC[C@H]1CCl, C9H11Cl:

21
C9H11Cl
H 1.571 1.609 -0.673
H 1.220 -3.595 1.302
C -1.041 1.202 1.523
C 0.905 1.017 -0.043
C 0.637 -2.792 0.926
C -0.027 0.171 -0.905
H 1.312 0.136 -2.590
C -0.846 -0.772 -0.006
H 0.742 2.358 1.641
H -2.263 -0.496 1.678
C 0.759 -0.563 -1.969
H 1.530 0.351 0.556
C -0.040 -1.888 0.503
C -1.457 -0.007 1.146
H 1.444 -1.283 -1.529
H -0.297 2.778 0.302
H -1.544 1.695 2.346
C 0.097 1.930 0.872
H -1.651 -1.201 -0.607
Cl -0.310 -1.481 -3.072
H -0.743 0.832 -1.402

Frequencies (harmonic, cm-1): 60, 99, 130, 152, 209, 227, 307, 365, 380, 470, 475, 535, 612, 637, 658, 707, 738, 768, 794, 893, 921, 926, 976, 990, 1015, 1071, 1082, 1104, 1131, 1169, 1202, 1222, 1267, 1290, 1308, 1332, 1345, 1378, 1386, 1398, 1424, 1482, 1487, 1501, 1705, 2166, 3019, 3030, 3038, 3053, 3067, 3083, 3087, 3150, 3160, 3184, 3461
Zero-point energy: 460 kJ/mol
Entropy at 298.15 K (vibrations below 60 cm^-1 counted as 60): 409.1 J/(mol K)
Rotational constants (GHz): 1.656, 0.827, 0.681